# Acidities, computed (isolated molecules, 298.15 K, from a machine-learned potential, ±0.5 kcal/mol)

## O=Cc1cncc(O)c1

ion formed: atom; deprotonation enthalpy (kcal/mol)
O=Cc1cncc([O-])c1: O; 334.6

## O=[N+]([O-])c1cncc(CO)c1

O=[N+]([O-])c1cncc(C[O-])c1: O; 354.4